One bond to hydrogen stretched or pressed, computed positions (Å) and forces (eV/Å, ±0.009). Atoms in the order of the SMILES, hydrogens last

molecule                        bond     relaxed length (Å)  length (Å)  force on H, away from its neighbour (eV/Å)  energy above the relaxed shape (eV)
C=C[C@@H]1C(=O)OC[C@H]1c1cccs1  C10–H21  1.08                1.41        -4.81                                       1.05
COC(=S)CC(F)(F)F                C1–H11   1.09                1.42        -4.53                                       1.00

C=C[C@@H]1C(=O)OC[C@H]1c1cccs1

23
positions, forces
C -0.58 2.15 -1.45 -0.01 -0.03 0.03
C 0.60 1.58 -1.69 0.02 0.03 -0.04
C 1.06 0.29 -1.10 0.00 -0.01 0.04
C 1.70 -0.62 -2.14 0.04 0.01 -0.08
O 2.34 -0.31 -3.10 -0.03 -0.01 0.05
O 1.46 -1.92 -1.82 -0.01 -0.01 0.02
C 0.72 -1.98 -0.60 0.00 -0.02 0.02
C 0.02 -0.63 -0.46 0.03 0.01 -0.02
C -0.40 -0.30 0.93 -0.23 -0.11 -0.30
C -1.67 -0.34 1.44 -3.30 -0.86 -2.32
C -1.72 -0.02 2.83 -0.26 -0.03 -0.03
C -0.49 0.25 3.35 -0.02 -0.02 -0.06
S 0.74 0.12 2.15 -0.05 0.00 0.01
H -0.84 3.09 -1.91 0.00 0.01 0.00
H -1.30 1.71 -0.77 0.01 0.01 -0.01
H 1.31 2.05 -2.36 -0.02 -0.01 0.02
H 1.86 0.49 -0.38 0.00 0.01 -0.01
H 0.03 -2.82 -0.66 0.00 0.02 0.00
H 1.41 -2.15 0.23 0.00 -0.01 0.00
H -0.87 -0.63 -1.09 -0.01 0.01 0.03
H -2.80 -0.64 0.66 3.87 1.01 2.67
H -2.63 0.02 3.41 -0.01 0.00 0.01
H -0.23 0.53 4.35 -0.01 0.00 0.00

COC(=S)CC(F)(F)F

14
positions, forces
C -0.64 -0.81 2.18 -3.19 1.69 -0.43
O 0.02 -0.71 0.91 -0.38 -0.06 0.41
C 0.27 0.50 0.44 0.07 0.18 -0.07
S -0.06 1.91 1.19 0.01 -0.01 -0.02
C 0.93 0.40 -0.91 -0.03 0.01 0.00
C -0.07 0.15 -2.02 0.01 0.01 0.02
F 0.57 0.09 -3.20 0.00 0.00 0.00
F -0.72 -1.00 -1.87 -0.01 -0.01 0.00
F -0.97 1.12 -2.11 0.01 0.00 -0.01
H -0.76 -1.87 2.36 -0.24 0.09 -0.06
H -1.90 -0.16 2.12 4.02 -2.08 0.20
H -0.03 -0.35 2.95 -0.27 0.20 -0.04
H 1.44 1.33 -1.14 0.00 0.00 0.00
H 1.64 -0.43 -0.92 0.00 -0.01 -0.01